Molecules relaxed and distorted, calculated positions (Å). Atoms in the order of the SMILES, hydrogens last

C/C=C\N(C)CO

434.0 kJ/mol higher:
{"atoms": ["C", "C", "C", "N", "C", "C", "O", "H", "H", "H", "H", "H", "H", "H", "H", "H", "H", "H"],
 "positions": [[-1.342, 0.125, 2.13], [-0.828, -1.108, 1.235], [-0.127, -1.151, -0.117], [-0.004, -0.054, -0.937], [-0.079, 1.478, -0.64], [1.138, -0.277, -1.874], [2.407, 0.11, -1.237], [-0.757, 1.049, 1.904], [-2.252, 0.283, 1.948], [-1.05, -0.263, 3.068], [-0.88, -2.068, 1.58], [0.105, -1.994, -0.441], [-0.145, 2.033, -1.343], [-1.199, 1.417, -0.067], [0.42, 1.632, 0.295], [1.061, 0.457, -2.72], [0.993, -1.289, -2.195], [2.481, -0.539, -0.461]]}

Relaxed:
{"atoms": ["C", "C", "C", "N", "C", "C", "O", "H", "H", "H", "H", "H", "H", "H", "H", "H", "H", "H"],
 "positions": [[-1.247, 0.045, 2.086], [-0.748, -1.057, 1.194], [-0.218, -1.038, -0.039], [0.015, -0.007, -0.946], [-0.212, 1.373, -0.564], [1.132, -0.209, -1.819], [2.396, 0.08, -1.239], [-0.765, 0.999, 1.907], [-2.324, 0.188, 1.976], [-1.068, -0.221, 3.127], [-0.872, -2.057, 1.591], [0.05, -2.001, -0.463], [-0.09, 1.995, -1.45], [-1.227, 1.49, -0.199], [0.49, 1.726, 0.195], [1.049, 0.471, -2.663], [1.1, -1.239, -2.177], [2.537, -0.537, -0.517]]}

CC(=O)OCCCCO[N+](=O)[O-]

787.7 kJ/mol higher:
{"atoms": ["C", "C", "O", "O", "C", "C", "C", "C", "O", "N", "O", "O", "H", "H", "H", "H", "H", "H", "H", "H", "H", "H", "H"],
 "positions": [[2.002, -1.528, -1.09], [0.537, -1.677, -1.05], [-0.213, -1.987, -1.737], [0.272, -1.402, 0.195], [-1.11, -1.405, 0.315], [-1.826, -0.043, -0.214], [-1.77, 0.959, 0.912], [-0.385, 1.544, 1.123], [0.308, 1.711, -0.206], [1.784, 1.8, -0.018], [2.164, 2.089, 1.091], [2.322, 1.984, -1.023], [2.441, -2.061, -1.868], [2.614, -1.676, -0.192], [2.398, -0.443, -1.558], [-1.605, -2.419, -0.244], [-1.321, -1.445, 1.303], [-2.894, -0.228, -0.27], [-1.524, 0.078, -1.033], [-2.042, 1.208, 1.798], [-2.163, 2.102, 0.313], [0.497, 0.595, 1.609], [-0.173, 2.21, 1.814]]}

Relaxed:
{"atoms": ["C", "C", "O", "O", "C", "C", "C", "C", "O", "N", "O", "O", "H", "H", "H", "H", "H", "H", "H", "H", "H", "H", "H"],
 "positions": [[2.097, -1.475, -1.191], [0.619, -1.662, -1.037], [-0.128, -2.031, -1.905], [0.207, -1.333, 0.207], [-1.219, -1.375, 0.408], [-1.889, -0.106, -0.083], [-1.692, 1.109, 0.821], [-0.252, 1.456, 1.129], [0.373, 1.709, -0.148], [1.744, 1.939, -0.05], [2.233, 1.967, 1.053], [2.273, 2.083, -1.119], [2.468, -2.164, -1.942], [2.613, -1.616, -0.246], [2.278, -0.458, -1.539], [-1.616, -2.243, -0.111], [-1.342, -1.505, 1.482], [-2.959, -0.304, -0.162], [-1.538, 0.104, -1.092], [-2.179, 0.933, 1.784], [-2.182, 1.975, 0.375], [0.272, 0.64, 1.62], [-0.18, 2.353, 1.742]]}

CSC(=O)C(=O)O

22.0 kJ/mol higher:
{"atoms": ["C", "S", "C", "O", "C", "O", "O", "H", "H", "H", "H"],
 "positions": [[1.754, 1.058, 0.541], [1.164, -0.642, 0.521], [-0.466, -0.209, -0.127], [-0.847, 0.885, -0.401], [-1.287, -1.439, -0.35], [-0.967, -2.563, -0.077], [-2.526, -1.136, -0.825], [1.758, 1.518, -0.448], [1.156, 1.674, 1.205], [2.819, 0.969, 0.901], [-2.539, -0.212, -0.89]]}

Relaxed:
{"atoms": ["C", "S", "C", "O", "C", "O", "O", "H", "H", "H", "H"],
 "positions": [[1.777, 1.081, 0.537], [1.144, -0.602, 0.47], [-0.434, -0.226, -0.138], [-0.862, 0.878, -0.404], [-1.326, -1.459, -0.337], [-0.962, -2.572, -0.097], [-2.53, -1.138, -0.802], [1.774, 1.52, -0.454], [1.168, 1.679, 1.208], [2.792, 1.011, 0.915], [-2.542, -0.172, -0.899]]}

O=C/C=N/C(=O)CB(O)O

227.7 kJ/mol higher:
{"atoms": ["O", "C", "C", "N", "C", "O", "C", "B", "O", "O", "H", "H", "H", "H", "H", "H"],
 "positions": [[-0.831, -1.877, 4.079], [-0.908, -1.871, 2.84], [-0.038, -0.891, 2.088], [-0.252, -0.923, 0.857], [0.608, -0.145, -0.009], [1.766, -0.275, -0.208], [-0.191, 0.984, -0.718], [0.343, 1.082, -2.222], [-0.554, 1.446, -3.193], [1.518, 0.618, -2.693], [-1.682, -2.489, 2.267], [0.707, -0.456, 2.633], [-1.219, 0.992, -0.649], [0.368, 1.972, -0.209], [-1.333, 2.034, -2.699], [1.926, 0.205, -2.132]]}

Relaxed:
{"atoms": ["O", "C", "C", "N", "C", "O", "C", "B", "O", "O", "H", "H", "H", "H", "H", "H"],
 "positions": [[-0.841, -1.921, 4.075], [-0.93, -1.868, 2.874], [-0.067, -0.97, 2.057], [-0.252, -0.939, 0.8], [0.588, -0.125, 0.01], [1.767, -0.378, -0.11], [-0.108, 0.98, -0.721], [0.268, 1.024, -2.279], [-0.583, 1.555, -3.197], [1.457, 0.575, -2.724], [-1.649, -2.47, 2.298], [0.686, -0.382, 2.581], [-1.18, 0.948, -0.536], [0.274, 1.915, -0.298], [-1.417, 1.841, -2.83], [1.986, 0.214, -2.003]]}